**Reaction enthalpies from bond strengths, computed (gas phase, 298.15 K, bond dissociation enthalpies in kJ/mol, machine-learned potential, ±2 kJ/mol)**

C#Cc1nccc(O)n1 + hydrogen chloride, Cl → Oc1ccnc(Cl)n1 + acetylene, C#C
Broken: C-C in C#Cc1nccc(O)n1 557.1, Cl-H in hydrogen chloride, Cl 431.1
Formed: C-Cl in Oc1ccnc(Cl)n1 391.6, C-H in acetylene, C#C 557.2
ΔH = 988.2 - 948.8 = 39.4 kJ/mol

CCc1ccc(C=O)cn1 + hydrogen sulfide, S → O=Cc1ccc(S)nc1 + ethane, CC
Broken: C-C in CCc1ccc(C=O)cn1 417.5, S-H in hydrogen sulfide, S 380.5
Formed: C-S in O=Cc1ccc(S)nc1 359.4, C-H in ethane, CC 422.8
ΔH = 798.0 - 782.2 = 15.8 kJ/mol

COc1ccc(CC(=O)CBr)cc1 + chloromethane, CCl → CCc1ccc(OC)cc1 + O=C(Cl)CBr
Broken: C-C in COc1ccc(CC(=O)CBr)cc1 299.7, C-Cl in chloromethane, CCl 349.7
Formed: C-C in CCc1ccc(OC)cc1 321.9, C-Cl in O=C(Cl)CBr 337.9
ΔH = 649.4 - 659.8 = -10.4 kJ/mol

CC(C)N1CCC(C#N)CC1 + chlorine, ClCl → CC(Cl)N1CCC(C#N)CC1 + chloromethane, CCl
Broken: C-C in CC(C)N1CCC(C#N)CC1 340.8, Cl-Cl in chlorine, ClCl 242.0
Formed: C-Cl in CC(Cl)N1CCC(C#N)CC1 348.2, C-Cl in chloromethane, CCl 349.7
ΔH = 582.8 - 697.9 = -115.1 kJ/mol